**Computed conformers (gas phase, atoms numbered as in the SMILES, hydrogens last, machine-learned potential, ±0.4 kJ/mol)**

CC(C)(C)C/C=C/Cl:

conformer	shape	relative energy (kJ/mol)
1	C1-C2-C5-C6 -60°; C2-C5-C6-C7 -115°	0.00
2	C1-C2-C5-C6 180°; C2-C5-C6-C7 0°	16.05

CC#C[SiH2]Cc1ccc(C)cc1:

conformer	shape	relative energy (kJ/mol)
1	C3-Si4-C5-C6 -64°; Si4-C5-C6-C7 -90°	0.00
2	C3-Si4-C5-C6 64°; Si4-C5-C6-C7 -87°	0.12
3	C3-Si4-C5-C6 180°; Si4-C5-C6-C7 89°	0.18

CNc1ncc([C@](C)(N)NN)[nH]1:

conformer	shape	relative energy (kJ/mol)
1	C1-N2-C3-N4 -148°; C5-C6-C7-C8 -83°; C6-C7-N9-H21 -75°; C6-C7-N10-N11 59°; C7-N10-N11-H24 159°	0.00
2	C1-N2-C3-N4 -147°; C5-C6-C7-C8 -23°; C6-C7-N9-H21 -175°; C6-C7-N10-N11 -55°; C7-N10-N11-H24 32°	0.76
3	C1-N2-C3-N4 -10°; C5-C6-C7-C8 -92°; C6-C7-N9-H21 -65°; C6-C7-N10-N11 54°; C7-N10-N11-H24 -32°	1.73
4	C1-N2-C3-N4 -147°; C5-C6-C7-C8 -90°; C6-C7-N9-H21 177°; C6-C7-N10-N11 71°; C7-N10-N11-H24 -78°	8.67
5	C1-N2-C3-N4 -10°; C5-C6-C7-C8 -83°; C6-C7-N9-H21 164°; C6-C7-N10-N11 70°; C7-N10-N11-H24 170°	10.60

OC[C@H](B(O)O)c1ccccc1:

conformer	shape	relative energy (kJ/mol)
1	H13-O1-C2-C3 65°; O1-C2-C3-B4 58°; C2-C3-B4-O5 152°; C3-B4-O5-H17 179°; C3-B4-O6-H18 0°; hydrogen bond O6-H···O1 1.94 Å	0.00
2	H13-O1-C2-C3 175°; O1-C2-C3-B4 52°; C2-C3-B4-O5 -29°; C3-B4-O5-H17 1°; C3-B4-O6-H18 177°; hydrogen bond O5-H···O1 1.90 Å	6.74
3	H13-O1-C2-C3 175°; O1-C2-C3-B4 52°; C2-C3-B4-O5 -16°; C3-B4-O5-H17 -6°; C3-B4-O6-H18 4°; hydrogen bond O5-H···O1 1.92 Å	15.86
4	H13-O1-C2-C3 71°; O1-C2-C3-B4 -56°; C2-C3-B4-O5 164°; C3-B4-O5-H17 178°; C3-B4-O6-H18 -179°; hydrogen bond O1-H···O6 2.25 Å	24.77
5	H13-O1-C2-C3 175°; O1-C2-C3-B4 -58°; C2-C3-B4-O5 -46°; C3-B4-O5-H17 -179°; C3-B4-O6-H18 178°	28.08

CC(C)(C)Cc1ncc(/C=N/O)cn1:

conformer	shape	relative energy (kJ/mol)
1	C1-C2-C5-C6 -61°; C2-C5-C6-N7 -90°; C8-C9-C10-N11 2°; C10-N11-O12-H28 -180°	0.00
2	C1-C2-C5-C6 -70°; C2-C5-C6-N7 21°; C8-C9-C10-N11 180°; C10-N11-O12-H28 180°	8.95

CC(C)(C)Cc1ncc(/C=N\O)cn1:

conformer	shape	relative energy (kJ/mol)
1	C1-C2-C5-C6 179°; C2-C5-C6-N7 89°; C8-C9-C10-N11 -3°; C10-N11-O12-H28 -179°	0.00
2	C1-C2-C5-C6 -59°; C2-C5-C6-N7 92°; C8-C9-C10-N11 0°; C10-N11-O12-H28 180°	0.02